Reaction energies, calculated (gas phase, 298.15 K, ±3 kJ/mol):

| reaction | type | heat of reaction (kJ/mol) | Gibbs energy of reaction (kJ/mol) | log10 K |
| --- | --- | --- | --- | --- |
| N#Cc1cccc(C(Cl)CS)c1 + Cl = N#Cc1cccc(CCS)c1 + ClCl | reverse of the chlorination of a saturated carbon | 121.7 | 118.9 | -20.8 |
| N#Cc1cccc(CC(S)Cl)c1 + Cl = N#Cc1cccc(CCS)c1 + ClCl | reverse of the chlorination of a saturated carbon | 116.0 | 111.9 | -19.6 |
| N#Cc1cc(Cl)cc(CCS)c1 + Cl = N#Cc1cccc(CCS)c1 + ClCl | reverse of the chlorination of the aromatic ring | 117.9 | 115.6 | -20.3 |
| C#N + Cc1cccc(CCS)c1 = N#Cc1cccc(CCS)c1 + C | reverse of the exchange of groups with methane | -36.9 | -32.1 | 5.6 |
| N#Cc1cccc(CCS)c1[N+](=O)[O-] + O = N#Cc1cccc(CCS)c1 + O[N+](=O)[O-] | reverse of the nitration of the aromatic ring with nitric acid | 93.5 | 86.8 | -15.2 |
| N#Cc1cc(CCS)ccc1[N+](=O)[O-] + O = N#Cc1cccc(CCS)c1 + O[N+](=O)[O-] | reverse of the nitration of the aromatic ring with nitric acid | 98.7 | 92.2 | -16.1 |
| CCc1cccc(C#N)c1 + CS = N#Cc1cccc(CCS)c1 + C | reverse of the exchange of groups with methane | -16.5 | -6.0 | 1.0 |
| N#Cc1cc(CCS)ccc1Cl + Cl = N#Cc1cccc(CCS)c1 + ClCl | reverse of the chlorination of the aromatic ring | 113.6 | 111.2 | -19.5 |
| CC(=O)N1CCC(S)C(Cl)C1=O + Cl = CC(=O)N1CCC(S)CC1=O + ClCl | reverse of the chlorination of a saturated carbon | 111.8 | 107.9 | -18.9 |
| O=C(CCl)N1CCC(S)CC1=O + Cl = CC(=O)N1CCC(S)CC1=O + ClCl | reverse of the chlorination of a saturated carbon | 100.1 | 97.0 | -17.0 |
| CC + O=CN1CCC(S)CC1=O = CC(=O)N1CCC(S)CC1=O + C | reverse of the exchange of groups with methane | -25.9 | -21.5 | 3.8 |
| CC(=O)C(Cl)CCC(Br)c1ccco1 + Cl = CC(=O)CCCC(Br)c1ccco1 + ClCl | reverse of the chlorination of a saturated carbon | 116.3 | 111.1 | -19.5 |
| CC(=O)CCCC(Br)c1cc(Cl)co1 + Cl = CC(=O)CCCC(Br)c1ccco1 + ClCl | reverse of the chlorination of the aromatic ring | 107.8 | 101.6 | -17.8 |
| CC(=O)CCCC(Br)c1occc1[N+](=O)[O-] + O = CC(=O)CCCC(Br)c1ccco1 + O[N+](=O)[O-] | reverse of the nitration of the aromatic ring with nitric acid | 117.9 | 106.2 | -18.6 |
| CC(O)(O)CCCC(Br)c1ccco1 = CC(=O)CCCC(Br)c1ccco1 + O | reverse of the hydration of the carbonyl group | 20.1 | -30.9 | 5.4 |
| COC(C)(O)CCCC(Br)c1ccco1 = CC(=O)CCCC(Br)c1ccco1 + CO | reverse of the addition of methanol to the carbonyl group | 32.7 | -26.2 | 4.6 |
| CN=C(C)CCCC(Br)c1ccco1 + O = CC(=O)CCCC(Br)c1ccco1 + CN | reverse of the imine formation with methylamine | -3.2 | -10.2 | 1.8 |
| CC(=O)CCC=Cc1ccco1 + Br = CC(=O)CCCC(Br)c1ccco1 | reverse of the loss of hydrogen bromide | -54.7 | -9.8 | 1.7 |
| CC(O)(C#N)CCCC(Br)c1ccco1 = CC(=O)CCCC(Br)c1ccco1 + C#N | reverse of the addition of hydrogen cyanide to the carbonyl group | 40.4 | -9.6 | 1.7 |
| CCc1cccc(CO)c1C(=O)OC + O = CCc1cccc(CO)c1C(=O)O + CO | reverse of the esterification with methanol | 23.4 | 18.2 | -3.2 |
| CCc1ccc(Cl)c(CO)c1C(=O)O + Cl = CCc1cccc(CO)c1C(=O)O + ClCl | reverse of the chlorination of the aromatic ring | 115.5 | 113.5 | -19.9 |
| CCc1cccc(C)c1C(=O)O + CO = CCc1cccc(CO)c1C(=O)O + C | reverse of the exchange of groups with methane | -27.7 | -15.8 | 2.8 |
| CCc1cc(Cl)cc(CO)c1C(=O)O + Cl = CCc1cccc(CO)c1C(=O)O + ClCl | reverse of the chlorination of the aromatic ring | 122.0 | 120.1 | -21.0 |
| CCc1cc([N+](=O)[O-])cc(CO)c1C(=O)O + O = CCc1cccc(CO)c1C(=O)O + O[N+](=O)[O-] | reverse of the nitration of the aromatic ring with nitric acid | 121.9 | 116.6 | -20.4 |
| CC + Cc1cccc(CO)c1C(=O)O = CCc1cccc(CO)c1C(=O)O + C | reverse of the exchange of groups with methane | -9.8 | -5.5 | 1.0 |
| CC(Cl)c1cccc(CO)c1C(=O)O + Cl = CCc1cccc(CO)c1C(=O)O + ClCl | reverse of the chlorination of a saturated carbon | 121.4 | 118.2 | -20.7 |
| CCc1cccc(C=O)c1C(=O)O + [H][H] = CCc1cccc(CO)c1C(=O)O | reverse of the loss of hydrogen from the alcohol | -73.5 | -34.9 | 6.1 |
| C[Si](C)(C)C(=O)C(O)O = C[Si](C)(C)C(=O)C=O + O | reverse of the hydration of the carbonyl group | 43.5 | -5.0 | 0.9 |
| CC=O + C[Si](C)(C)C=O = C[Si](C)(C)C(=O)C=O + C | reverse of the exchange of groups with methane | -26.5 | -16.2 | 2.8 |
| C[Si](C)(C)C(C=O)=NO + O = C[Si](C)(C)C(=O)C=O + NO | reverse of the oxime formation | 86.0 | 76.0 | -13.3 |
| COC(O)(C=O)[Si](C)(C)C = C[Si](C)(C)C(=O)C=O + CO | reverse of the addition of methanol to the carbonyl group | 57.0 | 1.4 | -0.2 |
| C[Si](C)(C)C(O)C=O = C[Si](C)(C)C(=O)C=O + [H][H] | reverse of the hydrogenation of the C=O bond | 106.0 | 67.3 | -11.8 |
| C=O + CC(=O)[Si](C)(C)C = C[Si](C)(C)C(=O)C=O + C | reverse of the exchange of groups with methane | -26.8 | -20.6 | 3.6 |
| C[Si](C)(C)C(O)(C#N)C=O = C[Si](C)(C)C(=O)C=O + C#N | reverse of the addition of hydrogen cyanide to the carbonyl group | 87.9 | 38.6 | -6.8 |
| C[Si](C)(C)C(=O)C=NO + O = C[Si](C)(C)C(=O)C=O + NO | reverse of the oxime formation | 71.7 | 64.2 | -11.2 |
| O=[N+]([O-])c1ncnc2c1OCCC2 + O = c1ncc2c(n1)CCCO2 + O[N+](=O)[O-] | reverse of the nitration of the aromatic ring with nitric acid | 100.2 | 96.1 | -16.8 |
| ClC1COc2cncnc2C1 + Cl = c1ncc2c(n1)CCCO2 + ClCl | reverse of the chlorination of a saturated carbon | 123.0 | 120.9 | -21.2 |
| Clc1ncnc2c1OCCC2 + Cl = c1ncc2c(n1)CCCO2 + ClCl | reverse of the chlorination of the aromatic ring | 125.0 | 122.8 | -21.5 |
| O=[N+]([O-])c1ncc2c(n1)CCCO2 + O = c1ncc2c(n1)CCCO2 + O[N+](=O)[O-] | reverse of the nitration of the aromatic ring with nitric acid | 107.0 | 101.8 | -17.8 |
| Clc1ncc2c(n1)CCCO2 + Cl = c1ncc2c(n1)CCCO2 + ClCl | reverse of the chlorination of the aromatic ring | 123.6 | 121.5 | -21.3 |
| ClC1CCc2ncncc2O1 + Cl = c1ncc2c(n1)CCCO2 + ClCl | reverse of the chlorination of a saturated carbon | 135.3 | 132.4 | -23.2 |
| COCC(=N)Cc1ccc(N)cc1[N+](=O)[O-] + O = COCC(=N)Cc1ccc(N)cc1 + O[N+](=O)[O-] | reverse of the nitration of the aromatic ring with nitric acid | 122.4 | 115.6 | -20.2 |
| COCC(=N)Cc1ccc(N)c([N+](=O)[O-])c1 + O = COCC(=N)Cc1ccc(N)cc1 + O[N+](=O)[O-] | reverse of the nitration of the aromatic ring with nitric acid | 136.2 | 128.3 | -22.5 |
| COCC(=N)Cc1ccc(N)c(Cl)c1 + Cl = COCC(=N)Cc1ccc(N)cc1 + ClCl | reverse of the chlorination of the aromatic ring | 128.1 | 124.4 | -21.8 |
| CCOC + N=CCc1ccc(N)cc1 = COCC(=N)Cc1ccc(N)cc1 + C | reverse of the exchange of groups with methane | -30.6 | -19.0 | 3.3 |
| COCC(N)Cc1ccc(N)cc1 = COCC(=N)Cc1ccc(N)cc1 + [H][H] | reverse of the hydrogenation of the C=N bond | 89.6 | 53.2 | -9.3 |
| COCC(C)=N + Cc1ccc(N)cc1 = COCC(=N)Cc1ccc(N)cc1 + C | reverse of the exchange of groups with methane | -13.5 | 2.2 | -0.4 |
| COCC(=N)C(Cl)c1ccc(N)cc1 + Cl = COCC(=N)Cc1ccc(N)cc1 + ClCl | reverse of the chlorination of a saturated carbon | 119.6 | 117.1 | -20.5 |
| N=C(COCCl)Cc1ccc(N)cc1 + Cl = COCC(=N)Cc1ccc(N)cc1 + ClCl | reverse of the chlorination of a saturated carbon | 131.9 | 129.2 | -22.6 |
| N#CC(O)(Cc1ccccc1)C1CC1 = O=C(Cc1ccccc1)C1CC1 + C#N | reverse of the addition of hydrogen cyanide to the carbonyl group | 40.7 | -8.5 | 1.5 |
| CCCC(=O)Cc1ccccc1 = O=C(Cc1ccccc1)C1CC1 + [H][H] | reverse of the opening of the three-membered ring with hydrogen | 142.7 | 109.5 | -19.2 |
| CC1CC1 + O=CCc1ccccc1 = O=C(Cc1ccccc1)C1CC1 + C | reverse of the exchange of groups with methane | -54.2 | -43.2 | 7.6 |
| CC(C)C(=O)Cc1ccccc1 = O=C(Cc1ccccc1)C1CC1 + [H][H] | reverse of the opening of the three-membered ring with hydrogen | 144.6 | 111.7 | -19.6 |
| O=C(Cc1ccccc1[N+](=O)[O-])C1CC1 + O = O=C(Cc1ccccc1)C1CC1 + O[N+](=O)[O-] | reverse of the nitration of the aromatic ring with nitric acid | 123.0 | 114.4 | -20.0 |
| O=C(Cc1ccc(Cl)cc1)C1CC1 + Cl = O=C(Cc1ccccc1)C1CC1 + ClCl | reverse of the chlorination of the aromatic ring | 122.5 | 119.9 | -21.0 |
| ON=C(Cc1ccccc1)C1CC1 + O = O=C(Cc1ccccc1)C1CC1 + NO | reverse of the oxime formation | 34.0 | 26.5 | -4.7 |
| O=C(Cc1cccc([N+](=O)[O-])c1)C1CC1 + O = O=C(Cc1ccccc1)C1CC1 + O[N+](=O)[O-] | reverse of the nitration of the aromatic ring with nitric acid | 127.4 | 120.3 | -21.1 |
| CS(=O)(=O)c1cccc(NCO)c1 + Cl = CS(=O)(=O)c1cccc(NCCl)c1 + O | reverse of the exchange of chlorine for hydroxyl | -17.7 | -19.4 | 3.4 |
| CS(=O)(=O)c1cccc(NC(Cl)Cl)c1 + Cl = CS(=O)(=O)c1cccc(NCCl)c1 + ClCl | reverse of the chlorination of a saturated carbon | 104.7 | 102.1 | -17.9 |
| CS(=O)(=O)c1ccc(Cl)c(NCCl)c1 + Cl = CS(=O)(=O)c1cccc(NCCl)c1 + ClCl | reverse of the chlorination of the aromatic ring | 124.4 | 121.8 | -21.3 |
| CS(=O)(=O)c1cccc(NCCl)c1[N+](=O)[O-] + O = CS(=O)(=O)c1cccc(NCCl)c1 + O[N+](=O)[O-] | reverse of the nitration of the aromatic ring with nitric acid | 94.6 | 85.3 | -15.0 |
| O=S(=O)(CCl)c1cccc(NCCl)c1 + Cl = CS(=O)(=O)c1cccc(NCCl)c1 + ClCl | reverse of the chlorination of a saturated carbon | 95.7 | 92.3 | -16.2 |
| CS(=O)(=O)c1cc(NCCl)ccc1[N+](=O)[O-] + O = CS(=O)(=O)c1cccc(NCCl)c1 + O[N+](=O)[O-] | reverse of the nitration of the aromatic ring with nitric acid | 96.2 | 88.7 | -15.5 |
| CS(=O)(=O)c1cccc(NCCl)c1Cl + Cl = CS(=O)(=O)c1cccc(NCCl)c1 + ClCl | reverse of the chlorination of the aromatic ring | 107.1 | 102.9 | -18.0 |
| COC1NC(C(F)(F)F)CCC1Cl + Cl = COC1CCCC(C(F)(F)F)N1 + ClCl | reverse of the chlorination of a saturated carbon | 131.8 | 128.9 | -22.6 |
| COC1CCCC(C)N1 + FC(F)F = COC1CCCC(C(F)(F)F)N1 + C | reverse of the exchange of groups with methane | -25.9 | -19.3 | 3.4 |
| COC1CCCC(Cl)(C(F)(F)F)N1 + Cl = COC1CCCC(C(F)(F)F)N1 + ClCl | reverse of the chlorination of a saturated carbon | 127.9 | 123.0 | -21.5 |
| CSC1(Cl)CC(C(F)(F)F)OC1=O + Cl = CSC1CC(C(F)(F)F)OC1=O + ClCl | reverse of the chlorination of a saturated carbon | 112.0 | 107.9 | -18.9 |
| O=C1OC(C(F)(F)F)CC1SCCl + Cl = CSC1CC(C(F)(F)F)OC1=O + ClCl | reverse of the chlorination of a saturated carbon | 111.5 | 107.1 | -18.8 |
| CS(=O)C1CC(C(F)(F)F)OC1=O + O = CSC1CC(C(F)(F)F)OC1=O + OO | reverse of the oxidation of the sulfur atom with hydrogen peroxide | 216.7 | 209.3 | -36.7 |
| CSC1CC(C)OC1=O + FC(F)F = CSC1CC(C(F)(F)F)OC1=O + C | reverse of the exchange of groups with methane | -11.8 | -4.6 | 0.8 |